# Geometry (calculated, isolated molecules, Å, at the energy minimum)

34
C12H20S2
H -1.9316 -4.1025 0.6386
H 0.9163 2.0817 -1.8169
H 1.1959 3.5952 0.2294
H 3.3958 1.5146 -0.1335
H -0.5506 0.3334 -2.1564
H -3.5544 -3.9095 1.3172
S -2.2335 -2.0273 1.8201
C -1.8966 -2.1310 -1.4321
H -0.5814 1.6771 0.2886
H 1.5940 -0.3678 -0.1576
H -1.2927 0.3794 2.0897
C 1.6395 1.3907 -1.3698
C -0.9309 -1.3028 0.7855
H 3.1456 2.9217 -1.1534
H -1.1213 -2.8995 -1.5008
C 1.9152 2.8731 0.6269
H 1.9224 1.1691 1.9289
H 0.2661 -0.3862 2.3160
C -2.7540 -3.4010 0.7837
C -0.4482 -0.0629 1.5557
H 2.1463 0.8885 -2.1974
C -0.1665 -0.3599 -1.4032
C 2.6306 2.1878 -0.5316
H -0.1184 -2.0339 0.7178
H -2.1623 -0.1969 -0.5560
C 1.1854 1.8453 1.4820
H 0.6619 2.3296 2.3096
C -1.3678 -0.9441 -0.6309
H 0.3316 -1.1634 -1.9532
H -2.1267 -1.8108 -2.4492
S -3.4066 -2.8960 -0.8144
C 0.8719 0.3656 -0.5396
H 2.6241 3.4346 1.2367
C 0.2008 1.0084 0.6695
SMILES: C1CC[C@@H]2C[C@H]3SCSC[C@@H]3C[C@H]2C1